Bond dissociation enthalpy by substituent, calculated (isolated molecules, 298.15 K, machine-learned potential, ±0.6 kcal/mol)

substituent: molecule; product; bond dissociation enthalpy (kcal/mol)
methylperoxy: COOc1cccc(CCc2ccccc2)c1; COOc1cc[c]c(CCc2ccccc2)c1 + [H]; 113.5
phosphono: O=P(O)(O)c1cccc(CCc2ccccc2)c1; O=P(O)(O)c1cc[c]c(CCc2ccccc2)c1 + [H]; 112.5
cyano: N#Cc1cccc(CCc2ccccc2)c1; N#Cc1cc[c]c(CCc2ccccc2)c1 + [H]; 112.8
dimethylphosphoryl: CP(C)(=O)c1cccc(CCc2ccccc2)c1; CP(C)(=O)c1cc[c]c(CCc2ccccc2)c1 + [H]; 112.5
H: c1ccc(CCc2ccccc2)cc1; [c]1ccccc1CCc1ccccc1 + [H]; 112.4

cyano: N#Cc1cccc(C(=O)NCc2ccccc2)c1; N#Cc1cccc([C]=O)c1 + [NH]Cc1ccccc1; 98.0
bromo: O=C(NCc1ccccc1)c1cccc(Br)c1; O=[C]c1cccc(Br)c1 + [NH]Cc1ccccc1; 97.3
formyl: O=Cc1cccc(C(=O)NCc2ccccc2)c1; O=[C]c1cccc(C=O)c1 + [NH]Cc1ccccc1; 97.4
hydroxymethyl: O=C(NCc1ccccc1)c1cccc(CO)c1; O=[C]c1cccc(CO)c1 + [NH]Cc1ccccc1; 96.9
aminomethyl: NCc1cccc(C(=O)NCc2ccccc2)c1; NCc1cccc([C]=O)c1 + [NH]Cc1ccccc1; 96.9

bromo: CC(=O)Nc1cccc(NC(=O)CBr)c1; CC(=O)Nc1[c]ccc(NC(=O)CBr)c1 + [H]; 113.8
chloro: CC(=O)Nc1cccc(NC(=O)CCl)c1; CC(=O)Nc1[c]ccc(NC(=O)CCl)c1 + [H]; 113.8
carbamoyl: CC(=O)Nc1cccc(NC(=O)CC(N)=O)c1; CC(=O)Nc1[c]ccc(NC(=O)CC(N)=O)c1 + [H]; 114.0
ethynyl: C#CCC(=O)Nc1cccc(NC(C)=O)c1; C#CCC(=O)Nc1cc[c]c(NC(C)=O)c1 + [H]; 113.7
isopropyl: CC(=O)Nc1cccc(NC(=O)CC(C)C)c1; CC(=O)Nc1[c]ccc(NC(=O)CC(C)C)c1 + [H]; 113.7